Computed geometry and vibrations (gas phase, Å, at the energy minimum)

CS[C@H](C=O)COc1cc(S)cc(CC[C@H]2S[C@H]2C(C)=O)c1, C16H20O3S3:

42
CS[C@H](C=O)COc1cc(S)cc(CC[C@H]2S[C@H]2C(C)=O)c1
C -0.962 -5.745 0.220
S -1.345 -4.414 -0.938
C 0.313 -3.733 -1.231
C 1.069 -4.813 -1.967
O 1.862 -5.551 -1.434
C 1.011 -3.261 0.033
O 2.101 -2.410 -0.282
C 1.819 -1.131 -0.658
C 2.928 -0.373 -1.034
C 2.756 0.944 -1.431
S 4.196 1.849 -1.897
C 1.479 1.511 -1.458
C 0.377 0.757 -1.077
C -0.995 1.376 -1.040
C -1.416 1.804 0.369
C -0.455 2.801 0.959
S -0.532 4.515 0.312
C -0.840 3.813 1.963
C -2.242 3.932 2.506
C -2.684 5.321 2.875
O -2.947 2.959 2.654
C 0.544 -0.572 -0.676
H -0.188 -6.397 -0.177
H -1.883 -6.310 0.336
H -0.661 -5.353 1.187
H 0.134 -2.896 -1.908
H 0.789 -4.939 -3.025
H 0.306 -2.767 0.703
H 1.455 -4.111 0.543
H 3.905 -0.834 -1.005
H 3.577 3.017 -2.093
H 1.342 2.538 -1.771
H -1.729 0.664 -1.420
H -1.021 2.250 -1.693
H -2.418 2.225 0.338
H -1.451 0.933 1.029
H 0.568 2.451 1.037
H -0.083 4.098 2.687
H -2.794 5.911 1.966
H -3.629 5.279 3.406
H -1.926 5.809 3.488
H -0.329 -1.144 -0.393

Harmonic vibrations (cm^-1): 10, 19, 25, 26, 29, 36, 52, 84, 97, 106, 110, 116, 129, 156, 160, 174, 179, 192, 207, 220, 235, 265, 284, 289, 334, 349, 363, 385, 406, 440, 464, 503, 525, 533, 577, 592, 604, 645, 672, 674, 697, 710, 721, 768, 777, 838, 858, 864, 874, 887, 889, 915, 947, 959, 966, 986, 993, 1001, 1010, 1013, 1020, 1044, 1066, 1074, 1093, 1102, 1134, 1139, 1174, 1194, 1198, 1210, 1212, 1259, 1280, 1283, 1314, 1340, 1344, 1350, 1365, 1368, 1381, 1405, 1406, 1422, 1435, 1471, 1473, 1476, 1481, 1483, 1486, 1494, 1495, 1515, 1634, 1638, 1768, 1768, 2718, 2964, 3040, 3043, 3047, 3052, 3060, 3078, 3092, 3119, 3122, 3129, 3139, 3146, 3151, 3153, 3167, 3175, 3191, 3197
Zero-point energy: 206.6 kcal/mol
Entropy at 298.15 K (vibrations below 60 cm^-1 counted as 60): 708.3 J/(mol K)
Rotational constants (GHz): 0.279, 0.104, 0.080

CS[C@H](C=O)COc1cc(S)cc(CC[C@H]2S[C@@H]2C(C)=O)c1, C16H20O3S3:

42
CS[C@H](C=O)COc1cc(S)cc(CC[C@H]2S[C@@H]2C(C)=O)c1
C 2.488 2.418 1.899
S 2.495 0.637 1.610
C 2.630 0.613 -0.204
C 4.054 1.029 -0.487
O 4.367 2.130 -0.872
C 1.585 1.459 -0.922
O 1.285 0.904 -2.197
C 0.447 -0.169 -2.214
C 0.122 -0.653 -3.482
C -0.740 -1.733 -3.601
S -1.198 -2.409 -5.164
C -1.278 -2.337 -2.461
C -0.944 -1.861 -1.201
C -1.547 -2.477 0.033
C -2.854 -1.801 0.469
C -2.658 -0.354 0.838
S -3.853 0.405 1.978
C -2.089 -0.019 2.160
C -1.189 1.175 2.304
C -0.639 1.408 3.683
O -0.930 1.894 1.363
C -0.074 -0.774 -1.074
H 3.317 2.894 1.379
H 1.540 2.852 1.592
H 2.619 2.553 2.970
H 2.509 -0.441 -0.461
H 4.815 0.270 -0.244
H 0.678 1.567 -0.328
H 1.999 2.443 -1.128
H 0.550 -0.167 -4.347
H -0.524 -1.532 -5.914
H -1.948 -3.182 -2.561
H -1.749 -3.534 -0.149
H -0.827 -2.424 0.854
H -3.587 -1.871 -0.336
H -3.267 -2.329 1.331
H -2.363 0.320 0.044
H -1.913 -0.830 2.858
H -0.128 2.364 3.726
H 0.063 0.606 3.920
H -1.441 1.373 4.419
H 0.175 -0.416 -0.085

Harmonic vibrations (cm^-1): 26, 33, 40, 46, 61, 67, 68, 92, 100, 116, 122, 126, 135, 157, 164, 186, 198, 204, 204, 221, 231, 255, 270, 303, 338, 365, 374, 383, 410, 418, 439, 501, 526, 544, 582, 592, 596, 634, 670, 688, 710, 715, 719, 768, 824, 855, 860, 868, 873, 882, 888, 916, 938, 959, 968, 983, 993, 1008, 1012, 1015, 1025, 1054, 1074, 1081, 1093, 1120, 1125, 1135, 1159, 1192, 1201, 1206, 1206, 1238, 1283, 1284, 1323, 1332, 1345, 1355, 1359, 1362, 1374, 1395, 1406, 1428, 1443, 1471, 1476, 1481, 1485, 1487, 1492, 1495, 1499, 1527, 1636, 1640, 1765, 1766, 2719, 2962, 3034, 3040, 3042, 3045, 3077, 3081, 3086, 3095, 3113, 3142, 3143, 3143, 3148, 3164, 3172, 3173, 3193, 3198
Zero-point energy: 207.0 kcal/mol
Entropy at 298.15 K (vibrations below 60 cm^-1 counted as 60): 698.0 J/(mol K)
Rotational constants (GHz): 0.221, 0.184, 0.110

CS[C@H](C[C@@H](c1cccnc1)n1ncnn1)Sc1ccccc1, C16H17N5S2:

40
CS[C@H](C[C@@H](c1cccnc1)n1ncnn1)Sc1ccccc1
C -2.330 2.947 0.369
S -1.544 1.495 1.080
C -0.321 1.175 -0.215
C 0.260 -0.222 -0.037
C -0.801 -1.316 -0.185
C -1.486 -1.279 -1.528
C -0.825 -1.622 -2.705
C -1.511 -1.516 -3.904
C -2.825 -1.060 -3.886
N -3.474 -0.724 -2.770
C -2.806 -0.844 -1.620
N -0.180 -2.618 0.050
N -0.785 -3.583 0.725
C 0.099 -4.565 0.617
N 1.186 -4.215 -0.095
N 0.990 -2.966 -0.452
S 0.981 2.446 -0.358
C 1.937 2.129 1.098
C 3.094 1.353 1.008
C 3.856 1.103 2.144
C 3.463 1.624 3.373
C 2.314 2.402 3.464
C 1.553 2.662 2.329
H -1.594 3.735 0.224
H -2.809 2.699 -0.577
H -3.085 3.280 1.076
H -0.831 1.245 -1.179
H 1.039 -0.375 -0.783
H 0.727 -0.309 0.946
H -1.550 -1.223 0.598
H 0.198 -1.973 -2.676
H -1.040 -1.780 -4.840
H -3.383 -0.963 -4.808
H -3.344 -0.571 -0.720
H -0.042 -5.535 1.057
H 3.389 0.950 0.049
H 4.750 0.502 2.068
H 4.055 1.428 4.256
H 2.011 2.812 4.417
H 0.663 3.270 2.390

Harmonic vibrations (cm^-1): 15, 24, 35, 36, 40, 45, 63, 72, 80, 99, 152, 168, 182, 187, 200, 240, 256, 297, 303, 323, 363, 398, 404, 413, 425, 475, 521, 571, 613, 623, 637, 660, 705, 710, 716, 725, 731, 742, 755, 764, 796, 822, 858, 868, 896, 936, 950, 960, 980, 983, 990, 994, 1009, 1013, 1017, 1022, 1043, 1044, 1047, 1053, 1070, 1093, 1107, 1119, 1139, 1156, 1174, 1177, 1190, 1197, 1211, 1224, 1236, 1246, 1270, 1293, 1306, 1318, 1343, 1351, 1357, 1360, 1381, 1390, 1409, 1464, 1472, 1473, 1486, 1490, 1494, 1512, 1516, 1621, 1622, 1631, 1642, 3041, 3048, 3056, 3108, 3123, 3132, 3150, 3162, 3177, 3183, 3185, 3190, 3199, 3207, 3210, 3214, 3296
Zero-point energy: 196.2 kcal/mol
Entropy at 298.15 K (vibrations below 60 cm^-1 counted as 60): 645.7 J/(mol K)
Rotational constants (GHz): 0.302, 0.167, 0.128

CS[C@H](CCO)c1nnns1, C5H9N3OS2:

20
CS[C@H](CCO)c1nnns1
C -2.377 1.379 0.174
S -1.290 1.148 1.592
C 0.086 0.221 0.846
C 0.771 0.963 -0.297
C 2.015 0.245 -0.778
O 2.863 0.056 0.349
C -0.389 -1.138 0.442
N -0.855 -1.414 -0.753
N -1.255 -2.708 -0.848
N -1.108 -3.415 0.205
S -0.441 -2.505 1.449
H -3.303 1.785 0.574
H -2.584 0.432 -0.318
H -1.958 2.086 -0.537
H 0.793 0.116 1.668
H 1.038 1.955 0.065
H 0.086 1.073 -1.137
H 2.511 0.853 -1.539
H 1.748 -0.715 -1.226
H 3.648 -0.416 0.067

Harmonic vibrations (cm^-1): 32, 47, 73, 104, 129, 168, 187, 196, 241, 264, 300, 358, 420, 500, 564, 605, 663, 696, 723, 738, 808, 875, 926, 937, 983, 990, 1042, 1069, 1092, 1114, 1156, 1196, 1249, 1261, 1280, 1313, 1361, 1370, 1396, 1452, 1459, 1472, 1482, 1495, 1534, 3024, 3052, 3059, 3073, 3094, 3124, 3147, 3150, 3862
Zero-point energy: 94.2 kcal/mol
Entropy at 298.15 K (vibrations below 60 cm^-1 counted as 60): 460.8 J/(mol K)
Rotational constants (GHz): 0.934, 0.740, 0.537

CS[C@H](CCc1cc2cnoc2nn1)c1ccccc1, C15H15N3OS:

35
CS[C@H](CCc1cc2cnoc2nn1)c1ccccc1
C -3.707 2.013 -0.253
S -3.061 1.122 -1.677
C -1.281 1.174 -1.293
C -0.566 0.505 -2.470
C 0.964 0.537 -2.379
C 1.516 -0.469 -1.407
C 2.193 -0.088 -0.248
C 2.553 -1.122 0.592
C 3.172 -1.344 1.862
N 3.191 -2.611 2.160
O 2.594 -3.313 1.106
C 2.216 -2.408 0.179
N 1.615 -2.756 -0.940
N 1.264 -1.751 -1.734
C -0.984 0.563 0.053
C -1.173 -0.802 0.286
C -0.859 -1.356 1.519
C -0.370 -0.552 2.549
C -0.202 0.809 2.334
C -0.508 1.360 1.091
H -3.495 1.478 0.670
H -3.291 3.018 -0.204
H -4.783 2.081 -0.390
H -0.989 2.228 -1.262
H -0.876 1.020 -3.380
H -0.887 -0.533 -2.566
H 1.368 0.312 -3.366
H 1.306 1.538 -2.105
H 2.381 0.952 -0.024
H 3.587 -0.638 2.562
H -1.557 -1.431 -0.505
H -0.994 -2.417 1.680
H -0.128 -0.987 3.508
H 0.163 1.445 3.129
H -0.371 2.422 0.924

Harmonic vibrations (cm^-1): 24, 39, 54, 65, 76, 92, 127, 142, 157, 189, 232, 242, 244, 294, 317, 329, 396, 411, 418, 447, 460, 528, 536, 572, 604, 624, 630, 676, 711, 736, 746, 763, 781, 794, 802, 826, 861, 872, 890, 908, 915, 928, 934, 966, 978, 982, 989, 999, 1008, 1017, 1047, 1050, 1072, 1101, 1146, 1165, 1173, 1177, 1200, 1220, 1225, 1232, 1258, 1278, 1307, 1321, 1348, 1355, 1359, 1373, 1388, 1406, 1450, 1473, 1484, 1486, 1490, 1497, 1529, 1531, 1621, 1629, 1648, 1655, 3023, 3040, 3044, 3050, 3096, 3101, 3128, 3146, 3161, 3179, 3186, 3194, 3204, 3205, 3253
Zero-point energy: 173.0 kcal/mol
Entropy at 298.15 K (vibrations below 60 cm^-1 counted as 60): 560.5 J/(mol K)
Rotational constants (GHz): 0.626, 0.243, 0.206

CS[C@H](CN)S(=O)(=O)[C@@H]1CC[C@H](C#N)CS1, C9H16N2O2S3:

32
CS[C@H](CN)S(=O)(=O)[C@@H]1CC[C@H](C#N)CS1
C -0.883 1.726 -3.311
S -1.583 0.563 -2.121
C -1.110 1.279 -0.534
C -1.465 2.753 -0.360
N -2.914 2.887 -0.395
S 0.637 1.055 -0.158
O 0.809 1.375 1.233
O 1.407 1.749 -1.151
C 0.923 -0.714 -0.360
C -0.061 -1.547 0.470
C 0.519 -2.915 0.810
C 1.629 -2.806 1.877
C 1.053 -2.910 3.223
N 0.579 -2.967 4.276
C 2.410 -1.482 1.773
S 2.662 -1.017 0.049
H 0.184 1.847 -3.154
H -1.068 1.279 -4.285
H -1.388 2.688 -3.263
H -1.656 0.702 0.213
H -0.929 3.341 -1.111
H -1.109 3.069 0.620
H -3.181 3.848 -0.233
H -3.273 2.617 -1.302
H 0.812 -0.913 -1.424
H -0.981 -1.662 -0.102
H -0.310 -1.016 1.392
H 0.943 -3.363 -0.088
H -0.266 -3.577 1.169
H 2.320 -3.639 1.752
H 1.891 -0.671 2.280
H 3.397 -1.579 2.217

Harmonic vibrations (cm^-1): 31, 38, 54, 81, 91, 120, 127, 152, 168, 187, 196, 215, 231, 245, 260, 267, 290, 303, 313, 330, 364, 427, 460, 492, 525, 540, 592, 615, 674, 686, 738, 757, 779, 789, 821, 857, 887, 921, 964, 968, 986, 989, 1004, 1047, 1057, 1088, 1123, 1124, 1146, 1162, 1177, 1197, 1208, 1219, 1261, 1270, 1274, 1294, 1334, 1339, 1351, 1353, 1368, 1380, 1397, 1427, 1473, 1482, 1496, 1499, 1508, 1530, 1650, 2287, 3022, 3042, 3055, 3067, 3078, 3082, 3087, 3095, 3097, 3108, 3120, 3141, 3145, 3168, 3505, 3598
Zero-point energy: 160.8 kcal/mol
Entropy at 298.15 K (vibrations below 60 cm^-1 counted as 60): 570.3 J/(mol K)
Rotational constants (GHz): 0.713, 0.237, 0.224